Distorted molecules: calculated positions (Å), displacements from the relaxed shape (Å), forces (eV/Å, ±0.009) and work on the way back, half of force times distance (eV); atoms in the order of the SMILES, hydrogens last

CC(=O)C/C=N/C(=O)Cc1ccccc1

Positions:
C1 1.753 0.912 -1.177
C2 0.996 1.976 -2.035
O3 1.284 2.235 -3.183
C4 0.001 2.822 -1.168
C5 -0.963 1.946 -0.473
N6 -0.976 1.716 0.749
C7 -2.047 0.926 1.214
O8 -3.205 1.223 1.030
C9 -1.536 -0.239 2.063
C10 -0.631 -1.234 1.292
C11 -1.080 -1.790 0.080
C12 -0.209 -2.582 -0.678
C13 1.115 -2.694 -0.233
C14 1.553 -2.147 0.896
C15 0.688 -1.285 1.634
H16 2.609 0.494 -1.871
H17 2.130 1.237 -0.324
H18 1.014 0.063 -1.140
H19 0.597 3.372 -0.435
H20 -0.403 3.528 -1.877
H21 -1.772 1.533 -1.248
H22 -1.050 0.121 2.947
H23 -2.496 -0.811 2.395
H24 -2.071 -1.685 -0.186
H25 -0.559 -3.117 -1.501
H26 1.663 -3.359 -0.823
H27 2.581 -2.247 1.205
H28 1.071 -0.921 2.527

Displacements:
C1 0.008 0.058 0.080
C2 -0.047 0.003 -0.058
O3 0.070 0.031 -0.032
C4 -0.078 0.006 -0.024
C5 0.013 -0.026 0.036
N6 0.008 -0.020 0.009
C7 -0.007 -0.003 -0.009
O8 -0.002 0.034 0.002
C9 0.030 0.008 0.015
C10 0.004 -0.102 0.032
C11 0.017 -0.008 -0.034
C12 0.040 0.009 -0.045
C13 0.039 0.070 0.007
C14 0.009 -0.026 -0.004
C15 -0.005 0.022 -0.007
H16 0.051 0.019 -0.003
H17 0.019 0.052 -0.038
H18 -0.020 0.015 -0.078
H19 -0.044 0.053 -0.079
H20 -0.031 -0.022 -0.066
H21 -0.039 -0.005 -0.081
H22 0.001 -0.021 0.021
H23 -0.046 -0.019 0.022
H24 0.058 -0.028 0.004
H25 0.062 -0.029 0.016
H26 -0.074 0.034 -0.004
H27 0.010 0.003 -0.007
H28 0.008 -0.119 0.002

Forces:
C1 -1.211 -2.799 -7.314
C2 1.536 0.371 1.485
O3 -0.716 -0.270 0.693
C4 1.438 -0.249 -0.645
C5 -2.033 0.104 -3.716
N6 -0.111 -0.118 1.048
C7 0.288 -0.212 0.622
O8 0.453 -0.354 0.095
C9 -2.590 -2.325 -0.497
C10 -1.013 2.513 -0.251
C11 2.080 -1.013 0.535
C12 -0.195 1.717 2.276
C13 -1.831 -1.427 -2.050
C14 0.304 2.234 2.014
C15 0.984 -2.637 -1.257
H16 -1.537 0.898 1.430
H17 1.158 1.372 3.966
H18 0.798 0.658 0.749
H19 0.098 -0.142 -0.071
H20 -0.729 0.120 0.044
H21 1.347 0.418 1.846
H22 0.364 0.315 0.362
H23 1.585 1.002 -0.417
H24 -1.954 0.224 -0.566
H25 -0.353 -0.592 -1.313
H26 1.409 -0.742 -0.566
H27 0.097 -0.117 0.084
H28 0.331 1.052 1.412

Work:
C1 0.379
C2 0.079
O3 0.040
C4 0.049
C5 0.081
N6 -0.005
C7 0.003
O8 0.006
C9 0.052
C10 0.134
C11 -0.013
C12 0.047
C13 0.093
C14 0.032
C15 0.027
H16 0.033
H17 0.029
H18 0.032
H19 0.003
H20 -0.009
H21 0.102
H22 -0.001
H23 0.051
H24 0.061
H25 0.013
H26 0.064
H27 0.000
H28 0.060

Sum of the work: 1.442 eV. Energy above the relaxed shape: 1.446 eV

C#CCBF

Positions:
C1 0.326 0.251 -2.182
C2 0.209 0.388 -0.992
C3 0.056 0.512 0.452
B4 -0.326 -0.818 1.193
F5 -0.473 -0.760 2.398
H6 0.431 0.140 -3.233
H7 -0.706 1.261 0.690
H8 0.979 0.892 0.900
H9 -0.483 -1.873 0.667

Displacements:
C1 0.000 0.000 0.000
C2 0.000 0.000 0.000
C3 0.000 0.000 0.000
B4 0.000 0.000 0.000
F5 0.013 -0.005 -0.105
H6 0.000 0.000 0.000
H7 0.000 0.000 0.000
H8 0.000 0.000 0.000
H9 0.000 0.000 0.000

Forces:
C1 0.006 -0.015 -0.088
C2 0.002 0.067 0.078
C3 0.085 0.105 -0.301
B4 0.677 -0.337 -5.740
F5 -0.774 0.262 6.316
H6 0.000 -0.001 0.009
H7 -0.011 0.008 -0.010
H8 -0.003 -0.004 -0.015
H9 0.017 -0.085 -0.248

Work:
C1 0.000
C2 0.000
C3 0.000
B4 0.000
F5 0.337
H6 0.000
H7 0.000
H8 0.000
H9 0.000

Sum of the work: 0.337 eV. Energy above the relaxed shape: 0.300 eV